Bond dissociation enthalpies, computed (gas phase, 298.15 K, ±0.5 kcal/mol)

N=C(CC(=O)O)OCc1ccc(C(F)(F)F)cc1:

bond	radicals formed	bond dissociation enthalpy (kcal/mol)
C-C	N=[C]OCc1ccc(C(F)(F)F)cc1 + [CH2]C(=O)O	89.7
C-C	[CH2]C(=N)OCc1ccc(C(F)(F)F)cc1 + O=[C]O	85.6
C-O	N=C(C[C]=O)OCc1ccc(C(F)(F)F)cc1 + hydroxyl radical, [OH]	110.1
C-O	N=[C]CC(=O)O + [O]Cc1ccc(C(F)(F)F)cc1	99.1
C-O	N=C([O])CC(=O)O + [CH2]c1ccc(C(F)(F)F)cc1	68.2
C-C	[CH2]OC(=N)CC(=O)O + FC(F)(F)c1cc[c]cc1	102.1
C-C	N=C(CC(=O)O)OCc1cc[c]cc1 + F[C](F)F	110.7
C-F	N=C(CC(=O)O)OCc1ccc([C](F)F)cc1 + fluorine atom, [F]	119.5
N-H	[N]=C(CC(=O)O)OCc1ccc(C(F)(F)F)cc1 + hydrogen atom, [H]	99.8
C-H	N=C([CH]C(=O)O)OCc1ccc(C(F)(F)F)cc1 + hydrogen atom, [H]	90.8
O-H	N=C(CC([O])=O)OCc1ccc(C(F)(F)F)cc1 + hydrogen atom, [H]	111.5
C-H	N=C(CC(=O)O)O[CH]c1ccc(C(F)(F)F)cc1 + hydrogen atom, [H]	87.2
C-H	N=C(CC(=O)O)OCc1[c]cc(C(F)(F)F)cc1 + hydrogen atom, [H]	113.4
C-H	N=C(CC(=O)O)OCc1c[c]c(C(F)(F)F)cc1 + hydrogen atom, [H]	114.0

OCN1CCC(Cl)C1O:

bond	radicals formed	bond dissociation enthalpy (kcal/mol)
C-O	hydroxyl radical, [OH] + [CH2]N1CCC(Cl)C1O	92.3
C-N	[CH2]O + OC1[N]CCC1Cl	84.6
C-Cl	OCN1CC[CH]C1O + chlorine atom, [Cl]	84.4
C-O	OCN1[CH]C(Cl)CC1 + hydroxyl radical, [OH]	89.5
O-H	[O]CN1CCC(Cl)C1O + hydrogen atom, [H]	107.2
C-H	O[CH]N1CCC(Cl)C1O + hydrogen atom, [H]	94.8
C-H	OCN1[CH]CC(Cl)C1O + hydrogen atom, [H]	92.6
C-H	OCN1C[CH]C(Cl)C1O + hydrogen atom, [H]	98.4
C-H	OCN1CC[C](Cl)C1O + hydrogen atom, [H]	96.9
C-H	OCN1CCC(Cl)[C]1O + hydrogen atom, [H]	91.8
O-H	[O]C1C(Cl)CCN1CO + hydrogen atom, [H]	106.6

CCCS(=O)(=O)NCSC:

bond	radicals formed	bond dissociation enthalpy (kcal/mol)
C-C	methyl radical, [CH3] + [CH2]CS(=O)(=O)NCSC	89.1
C-C	ethyl radical, [CH2]C + [CH2]S(=O)(=O)NCSC	90.9
C-S	[CH2]CC + CSCN[S](=O)=O	74.6
N-S	CCC[S](=O)=O + CSC[NH]	73.5
C-N	CCCS([NH])(=O)=O + [CH2]SC	80.5
C-S	[CH2]NS(=O)(=O)CCC + C[S]	68.2
C-S	CCCS(=O)(=O)NC[S] + methyl radical, [CH3]	75.1
C-H	[CH2]CCS(=O)(=O)NCSC + hydrogen atom, [H]	101.7
C-H	C[CH]CS(=O)(=O)NCSC + hydrogen atom, [H]	97.3
C-H	CC[CH]S(=O)(=O)NCSC + hydrogen atom, [H]	99.2
N-H	CCCS(=O)(=O)[N]CSC + hydrogen atom, [H]	101.0
C-H	CCCS(=O)(=O)N[CH]SC + hydrogen atom, [H]	91.7
C-H	[CH2]SCNS(=O)(=O)CCC + hydrogen atom, [H]	94.5

CS(=O)(=O)CCC(=O)O:

bond	radicals formed	bond dissociation enthalpy (kcal/mol)
C-S	methyl radical, [CH3] + O=C(O)CC[S](=O)=O	71.9
C-S	C[S](=O)=O + [CH2]CC(=O)O	72.0
C-C	[CH2]S(C)(=O)=O + [CH2]C(=O)O	89.1
C-C	[CH2]CS(C)(=O)=O + O=[C]O	92.0
C-O	CS(=O)(=O)CC[C]=O + hydroxyl radical, [OH]	110.0
C-H	[CH2]S(=O)(=O)CCC(=O)O + hydrogen atom, [H]	104.1
C-H	CS(=O)(=O)[CH]CC(=O)O + hydrogen atom, [H]	100.9
C-H	CS(=O)(=O)C[CH]C(=O)O + hydrogen atom, [H]	93.7
O-H	CS(=O)(=O)CCC([O])=O + hydrogen atom, [H]	111.0

Fc1ccc(C=CC(F)(F)F)cc1:

bond	radicals formed	bond dissociation enthalpy (kcal/mol)
C-F	fluorine atom, [F] + FC(F)(F)C=Cc1cc[c]cc1	126.6
C-C	Fc1cc[c]cc1 + [CH]=CC(F)(F)F	119.0
C-C	[CH]=Cc1ccc(F)cc1 + F[C](F)F	109.5
C-F	F[C](F)C=Cc1ccc(F)cc1 + fluorine atom, [F]	111.3
C-H	Fc1[c]cc(C=CC(F)(F)F)cc1 + hydrogen atom, [H]	115.4
C-H	Fc1c[c]c(C=CC(F)(F)F)cc1 + hydrogen atom, [H]	112.6
C-H	Fc1ccc([C]=CC(F)(F)F)cc1 + hydrogen atom, [H]	105.3
C-H	Fc1ccc(C=[C]C(F)(F)F)cc1 + hydrogen atom, [H]	113.5

COC(=O)c1ccccc1S(C)(=O)=O:

bond	radicals formed	bond dissociation enthalpy (kcal/mol)
C-O	methyl radical, [CH3] + CS(=O)(=O)c1ccccc1C([O])=O	89.5
C-O	methoxy radical, C[O] + CS(=O)(=O)c1ccccc1[C]=O	100.0
C-C	CO[C]=O + CS(=O)(=O)c1[c]cccc1	105.1
C-S	COC(=O)c1[c]cccc1 + C[S](=O)=O	79.6
C-S	COC(=O)c1ccccc1[S](=O)=O + methyl radical, [CH3]	72.5
C-H	[CH2]OC(=O)c1ccccc1S(C)(=O)=O + hydrogen atom, [H]	100.1
C-H	COC(=O)c1[c]cccc1S(C)(=O)=O + hydrogen atom, [H]	113.8
C-H	COC(=O)c1c[c]ccc1S(C)(=O)=O + hydrogen atom, [H]	113.2
C-H	COC(=O)c1cc[c]cc1S(C)(=O)=O + hydrogen atom, [H]	113.4
C-H	COC(=O)c1ccc[c]c1S(C)(=O)=O + hydrogen atom, [H]	115.0
C-H	[CH2]S(=O)(=O)c1ccccc1C(=O)OC + hydrogen atom, [H]	104.2